**Calculated conformers (gas phase, atoms numbered as in the SMILES, hydrogens last, ±0.004 eV)**

**NCc1cnc(/N=C\c2nc[nH]n2)nc1**

| conformer | shape | energy above the lowest (eV) |
| --- | --- | --- |
| 1 | H16-N1-C2-C3 -65°; N1-C2-C3-C4 130°; N5-C6-N7-C8 95°; N7-C8-C9-N10 -2° | 0.000 |
| 2 | H16-N1-C2-C3 -179°; N1-C2-C3-C4 -128°; N5-C6-N7-C8 95°; N7-C8-C9-N10 -2° | 0.001 |
| 3 | H16-N1-C2-C3 58°; N1-C2-C3-C4 90°; N5-C6-N7-C8 -93°; N7-C8-C9-N10 0° | 0.003 |
| 4 | H16-N1-C2-C3 58°; N1-C2-C3-C4 88°; N5-C6-N7-C8 92°; N7-C8-C9-N10 0° | 0.004 |
| 5 | H16-N1-C2-C3 -64°; N1-C2-C3-C4 126°; N5-C6-N7-C8 -92°; N7-C8-C9-N10 180° | 0.025 |

**C#CCNC(=O)NCCC**

| conformer | shape | energy above the lowest (eV) |
| --- | --- | --- |
| 1 | C2-C3-N4-C5 -179°; C3-N4-C5-O6 -11°; N4-C5-N7-C8 170°; C5-N7-C8-C9 -75°; N7-C8-C9-C10 -61° | 0.000 |
| 2 | C2-C3-N4-C5 85°; C3-N4-C5-O6 16°; N4-C5-N7-C8 -169°; C5-N7-C8-C9 95°; N7-C8-C9-C10 -62° | 0.005 |
| 3 | C2-C3-N4-C5 180°; C3-N4-C5-O6 12°; N4-C5-N7-C8 -171°; C5-N7-C8-C9 -84°; N7-C8-C9-C10 179° | 0.017 |
| 4 | C2-C3-N4-C5 180°; C3-N4-C5-O6 11°; N4-C5-N7-C8 -169°; C5-N7-C8-C9 -172°; N7-C8-C9-C10 180° | 0.026 |
| 5 | C2-C3-N4-C5 -178°; C3-N4-C5-O6 -10°; N4-C5-N7-C8 170°; C5-N7-C8-C9 167°; N7-C8-C9-C10 64° | 0.038 |

**CC(=O)Nc1cscc1C#N**

| conformer | shape | energy above the lowest (eV) |
| --- | --- | --- |
| 1 | C1-C2-N4-C5 -178°; C2-N4-C5-C6 -1° | 0.000 |
| 2 | C1-C2-N4-C5 0°; C2-N4-C5-C6 0° | 0.239 |

17
CC(=O)Nc1cscc1C#N conformer 1, 0.000 eV
C -0.168 0.261 -2.961
C 0.431 0.622 -1.627
O 1.294 1.465 -1.491
N -0.102 -0.064 -0.563
C 0.250 0.121 0.771
C 1.182 0.981 1.284
S 1.268 0.854 2.991
C 0.068 -0.343 3.052
C -0.394 -0.644 1.797
C -1.402 -1.604 1.497
N -2.212 -2.361 1.159
H -0.500 -0.774 -3.000
H -1.026 0.907 -3.148
H 0.572 0.441 -3.734
H -0.812 -0.752 -0.751
H 1.804 1.666 0.740
H -0.253 -0.775 3.984

17
CC(=O)Nc1cscc1C#N conformer 2, 0.239 eV
C -2.479 -0.264 -0.625
C -1.652 -1.179 0.231
O -2.104 -2.185 0.736
N -0.325 -0.860 0.451
C 0.462 0.202 0.022
C 0.147 1.283 -0.762
S 1.492 2.319 -0.998
C 2.509 1.342 -0.061
C 1.842 0.248 0.423
C 2.431 -0.755 1.244
N 2.853 -1.602 1.914
H -2.531 0.732 -0.188
H -3.476 -0.686 -0.684
H -2.057 -0.184 -1.626
H 0.135 -1.543 1.038
H -0.789 1.539 -1.216
H 3.543 1.594 0.102

**O=C(O)CC(=O)/C=C\[C@@H]1CO1**

| conformer | shape | energy above the lowest (eV) |
| --- | --- | --- |
| 1 | O1-C2-O3-H12 -174°; O1-C2-C4-C5 161°; C2-C4-C5-O6 20°; C4-C5-C7-C8 -165°; C7-C8-C9-C10 -138°; hydrogen bond O3-H···O6 1.74 Å | 0.000 |
| 2 | O1-C2-O3-H12 -1°; O1-C2-C4-C5 77°; C2-C4-C5-O6 115°; C4-C5-C7-C8 -164°; C7-C8-C9-C10 -140° | 0.020 |
| 3 | O1-C2-O3-H12 0°; O1-C2-C4-C5 7°; C2-C4-C5-O6 113°; C4-C5-C7-C8 -163°; C7-C8-C9-C10 -138° | 0.020 |
| 4 | O1-C2-O3-H12 3°; O1-C2-C4-C5 -95°; C2-C4-C5-O6 -2°; C4-C5-C7-C8 -168°; C7-C8-C9-C10 -136° | 0.026 |

19
O=C(O)CC(=O)/C=C\[C@@H]1CO1 conformer 1, 0.000 eV
O -4.438 0.204 -0.911
C -3.268 0.451 -0.991
O -2.728 1.007 -2.074
C -2.338 0.176 0.186
C -0.852 0.071 -0.072
O -0.339 0.541 -1.080
C -0.066 -0.599 0.976
C 1.271 -0.539 1.085
C 2.212 0.193 0.226
C 3.472 -0.461 -0.157
O 3.453 0.511 0.877
H -1.757 1.033 -1.955
H -2.475 1.000 0.893
H -2.703 -0.714 0.694
H -0.624 -1.152 1.719
H 1.744 -1.061 1.909
H 1.823 0.966 -0.418
H 3.951 -0.152 -1.077
H 3.662 -1.475 0.169

19
O=C(O)CC(=O)/C=C\[C@@H]1CO1 conformer 2, 0.020 eV
O -2.565 2.156 -0.218
C -1.476 2.620 -0.002
O -0.986 3.682 -0.666
C -0.487 2.081 0.998
C 0.214 0.838 0.447
O 1.408 0.859 0.234
C -0.646 -0.342 0.225
C -0.186 -1.590 0.045
C 1.216 -2.033 0.035
C 1.632 -3.038 -0.952
O 1.390 -3.414 0.396
H -1.663 3.941 -1.305
H -1.046 1.802 1.889
H 0.271 2.821 1.230
H -1.713 -0.167 0.238
H -0.904 -2.392 -0.088
H 1.964 -1.360 0.424
H 2.669 -3.059 -1.262
H 0.908 -3.406 -1.668

19
O=C(O)CC(=O)/C=C\[C@@H]1CO1 conformer 3, 0.020 eV
O -1.658 -1.439 2.044
C -1.713 -0.307 2.445
O -2.315 0.035 3.599
C -1.137 0.901 1.756
C -0.602 0.578 0.372
O -1.144 1.047 -0.609
C 0.594 -0.287 0.310
C 1.386 -0.406 -0.766
C 1.240 0.276 -2.060
C 1.455 -0.490 -3.294
O 2.466 0.381 -2.804
H -2.661 -0.783 3.979
H -0.340 1.295 2.391
H -1.907 1.664 1.670
H 0.839 -0.840 1.206
H 2.251 -1.058 -0.704
H 0.602 1.144 -2.108
H 1.687 -1.546 -3.227
H 0.959 -0.164 -4.199

19
O=C(O)CC(=O)/C=C\[C@@H]1CO1 conformer 4, 0.026 eV
O 1.475 -2.389 -2.762
C 0.364 -2.084 -2.426
O -0.619 -2.978 -2.212
C -0.108 -0.679 -2.183
C -0.008 -0.323 -0.706
O 0.380 -1.128 0.114
C -0.416 1.058 -0.372
C -0.203 1.650 0.812
C 0.472 1.077 1.987
C -0.131 1.272 3.313
O 0.975 2.063 2.903
H -0.223 -3.852 -2.327
H 0.509 0.009 -2.757
H -1.146 -0.561 -2.497
H -0.901 1.624 -1.157
H -0.537 2.672 0.951
H 1.110 0.220 1.839
H -1.071 1.804 3.393
H 0.077 0.545 4.086

**O=C(CNO)Nc1ccncn1**

| conformer | shape | energy above the lowest (eV) |
| --- | --- | --- |
| 1 | O1-C2-C3-N4 160°; C2-C3-N4-O5 -82°; C3-N4-O5-H16 128°; O1-C2-N6-C7 -3°; C2-N6-C7-C8 3° | 0.000 |
| 2 | O1-C2-C3-N4 -151°; C2-C3-N4-O5 -65°; C3-N4-O5-H16 -123°; O1-C2-N6-C7 1°; C2-N6-C7-C8 3°; hydrogen bond N6-H···O5 1.96 Å | 0.068 |
| 3 | O1-C2-C3-N4 158°; C2-C3-N4-O5 172°; C3-N4-O5-H16 -126°; O1-C2-N6-C7 -1°; C2-N6-C7-C8 0° | 0.081 |
| 4 | O1-C2-C3-N4 -6°; C2-C3-N4-O5 -60°; C3-N4-O5-H16 65°; O1-C2-N6-C7 0°; C2-N6-C7-C8 0°; hydrogen bond O5-H···O1 2.11 Å | 0.104 |
| 5 | O1-C2-C3-N4 -8°; C2-C3-N4-O5 73°; C3-N4-O5-H16 -94°; O1-C2-N6-C7 -2°; C2-N6-C7-C8 0° | 0.123 |

**CC(C)(C)CNC(=O)c1cccc(C(C)(C)C)c1**

| conformer | shape | energy above the lowest (eV) |
| --- | --- | --- |
| 1 | C1-C2-C5-N6 60°; C2-C5-N6-C7 -99°; C5-N6-C7-O8 -1°; N6-C7-C9-C10 25°; C12-C13-C14-C15 123° | 0.000 |
| 2 | C1-C2-C5-N6 60°; C2-C5-N6-C7 102°; C5-N6-C7-O8 0°; N6-C7-C9-C10 26°; C12-C13-C14-C15 179° | 0.000 |
| 3 | C1-C2-C5-N6 61°; C2-C5-N6-C7 99°; C5-N6-C7-O8 3°; N6-C7-C9-C10 -25°; C12-C13-C14-C15 59° | 0.002 |
| 4 | C1-C2-C5-N6 -61°; C2-C5-N6-C7 103°; C5-N6-C7-O8 2°; N6-C7-C9-C10 -153°; C12-C13-C14-C15 61° | 0.008 |
| 5 | C1-C2-C5-N6 61°; C2-C5-N6-C7 97°; C5-N6-C7-O8 2°; N6-C7-C9-C10 151°; C12-C13-C14-C15 -2° | 0.015 |